Proton affinities, computed (gas phase, 298.15 K, ±3 kJ/mol)

**C=CCOc1cc(CNN)c(C)cc1NCc1ccccc1**

| ion formed | atom | proton affinity (kJ/mol) |
| --- | --- | --- |
| C=CCOc1cc(CNN)c(C)cc1[NH2+]Cc1ccccc1 | N | 975 |
| C=CCOc1cc(C[NH2+]N)c(C)cc1NCc1ccccc1 | N | 963 |
| C=CCOc1cc(CN[NH3+])c(C)cc1NCc1ccccc1 | N | 941 |

**CC(=O)OCOC(=O)C(N)F**

| ion formed | atom | proton affinity (kJ/mol) |
| --- | --- | --- |
| CC(=O)OCOC(=O)C([NH3+])F | N | 877 |
| CC(=O)OCOC(=[OH+])C(N)F | O | 837 |
| CC(=[OH+])OCOC(=O)C(N)F | O | 813 |
| CC(=O)[OH+]COC(=O)C(N)F | O | 762 |